# Calculated reaction thermochemistry (gas phase, 298.15 K, from a machine-learned potential, ±0.7 kcal/mol)

reaction: reaction enthalpy (kcal/mol) | ΔG (kcal/mol)
CSCOC(=O)NCN(C)C + O → CN(C)CNC(=O)O + CSCO: 2.5 | 0.4
CSCOC(=O)NCNC(C)=O + ClCl → CSCOC(=O)NC(Cl)NC(C)=O + Cl: -26.6 | -26.5
CSCOC(=O)NCO + O → CSCO + O=C(O)NCO: 1.7 | 0.2